Calculated geometry and vibrations of C=CC(=O)C=O, C4H4O2 (gas phase, Å, at the energy minimum):

Vibrational wavenumbers, cm⁻¹: 94, 109, 206, 322, 442, 518, 665, 689, 782, 1000, 1009, 1025, 1080, 1211, 1320, 1364, 1451, 1663, 1738, 1770, 2985, 3156, 3211, 3257
Zero-point energy: 185.8 kJ/mol
Entropy at 298.15 K (vibrations below 60 cm^-1 counted as 60): 329.6 J/(mol K)
Rotational constants (GHz): 6.863, 2.795, 1.986

10
C=CC(=O)C=O C4H4O2
C 0.5676 -0.4056 0.1587
H -1.4441 0.1014 -0.5419
H 1.1965 -2.5229 0.1229
H -1.1956 2.5305 -0.1136
C -0.3982 1.8337 0.0956
H 0.5276 2.2166 0.5028
O 1.6484 -0.0839 0.6095
O -0.6984 -2.3125 -0.5736
C -0.5375 0.5268 -0.1372
C 0.3339 -1.8840 -0.1233